Calculated proton affinities of CC(=O)C1CN(C(C)C)CCO1 (isolated molecules, 298.15 K, machine-learned potential, ±2 kJ/mol)

ion formed	atom	proton affinity (kJ/mol)
CC(=O)C1C[NH+](C(C)C)CCO1	N	957
CC(=O)C1CN(C(C)C)CC[OH+]1	O	850